Calculated conformers (gas phase, atoms numbered as in the SMILES, hydrogens last, from a machine-learned potential, ±0.1 kcal/mol):

N[C@H]1CC[C@H](C(F)F)C1:

conformer	shape	energy above the lowest (kcal/mol)
1	H10-N1-C2-C3 -176°; C4-C5-C6-F7 -176°	0.00
2	H10-N1-C2-C3 66°; C4-C5-C6-F7 -66°	1.04
3	H10-N1-C2-C3 59°; C4-C5-C6-F7 -54°	1.63
4	H10-N1-C2-C3 -174°; C4-C5-C6-F7 -177°	1.79

N[C@H]1CC[C@@H](C(F)F)C1:

conformer	shape	energy above the lowest (kcal/mol)
1	H10-N1-C2-C3 64°; C4-C5-C6-F7 -63°	0.00
2	H10-N1-C2-C3 -179°; C4-C5-C6-F7 -62°	1.81
3	H10-N1-C2-C3 -179°; C4-C5-C6-F7 -64°	1.97